Isomers (computed, gas phase, 298.15 K):

C6H9F2NO (±0.009 eV):

isomer	ΔH relative to the lowest isomer listed (eV)
CC(=O)N/C=C(\C)C(F)F	0.000
CC(=O)N/C=C(/C)C(F)F	0.058

C19H27ClO2 (±0.014 eV):

isomer	ΔH relative to the lowest isomer listed (eV)
CC(C)(C)[C@H]1Cc2c(cccc2[C@H](O)[C@H]2CCCO2)C[C@H]1Cl	0.000
CC(C)(C)[C@H]1Cc2c(cccc2[C@H](O)[C@@H]2CCCO2)C[C@H]1Cl	0.032
CC(C)(C)[C@H]1Cc2c(cccc2[C@@H](O)[C@H]2CCCO2)C[C@@H]1Cl	0.047
CC(C)(C)[C@H]1Cc2c(cccc2[C@H](O)[C@@H]2CCCO2)C[C@@H]1Cl	0.148

C17H24NO2P (±0.013 eV):

isomer	ΔH relative to the lowest isomer listed (eV)
CP(C)[C@H]1CCc2cnoc2[C@@H]1C#C[C@@H]1CCCCCO1	0.000
CP(C)[C@H]1CCc2cnoc2[C@H]1C#C[C@H]1CCCCCO1	0.044
CP(C)[C@H]1CCc2cnoc2[C@H]1C#C[C@@H]1CCCCCO1	0.059
CP(C)[C@H]1CCc2cnoc2[C@@H]1C#C[C@H]1CCCCCO1	0.074

C6H11NO2 (±0.008 eV):

isomer	ΔH relative to the lowest isomer listed (eV)
CCC/N=C/CC(=O)O	0.000
CCC/N=C\CC(=O)O	0.212

C9H18ClF3N2O2S2Si (±0.013 eV):

isomer	ΔH relative to the lowest isomer listed (eV)
C[C@@H]1[C@](C)(Cl)N[C@@]1(SC(F)(F)F)S(=O)(=O)N[Si](C)(C)C	0.000
C[C@H]1[C@](C)(Cl)N[C@]1(SC(F)(F)F)S(=O)(=O)N[Si](C)(C)C	0.018
C[C@H]1[C@](C)(Cl)N[C@@]1(SC(F)(F)F)S(=O)(=O)N[Si](C)(C)C	0.021
C[C@H]1[C@@](C)(Cl)N[C@@]1(SC(F)(F)F)S(=O)(=O)N[Si](C)(C)C	0.056

C11H13NO3 (±0.011 eV):

isomer	ΔH relative to the lowest isomer listed (eV)
O=C(O)[C@H](NCc1ccccc1)[C@@H]1CO1	0.000
O=C(O)[C@H](NCc1ccccc1)[C@H]1CO1	0.050

C9H17N3O (±0.01 eV):

isomer	ΔH relative to the lowest isomer listed (eV)
O/N=C/[C@]12CCCC[C@@H]1NCNC2	0.000
O/N=C/[C@]12CCCC[C@H]1NCNC2	0.044
O/N=C\[C@]12CCCC[C@@H]1NCNC2	0.161
O/N=C\[C@]12CCCC[C@H]1NCNC2	0.182

C17H14N2OS (±0.04 eV):

isomer	ΔH relative to the lowest isomer listed (eV)
CSc1cnccc1NC(=O)c1ccc2ccccc2c1	0.000
CSc1cccc(NC(=O)c2cccc3cnccc23)c1	0.220